Geometry (calculated, gas phase, Å, at the energy minimum)

N#CCC(O)(O)c1ccc(F)cc1, C9H8FNO2

21
N#CCC(O)(O)c1ccc(F)cc1
H 0.134 -2.426 0.000
H -0.914 2.922 -1.974
H 2.088 -0.522 -0.084
H 2.884 0.980 -1.908
C -0.747 -1.951 0.426
C 1.427 0.224 -0.502
F 1.448 2.821 -2.999
O -1.437 -0.014 1.710
C 1.017 2.011 -2.021
O 0.668 -0.930 1.978
C -1.356 -2.831 1.421
H -1.720 1.418 -0.153
C -0.276 2.160 -1.553
H 0.932 -0.112 2.410
C 1.882 1.058 -1.515
C 0.130 0.348 -0.008
C -0.348 -0.609 1.064
C -0.718 1.316 -0.540
H -1.754 -0.633 2.378
N -1.873 -3.461 2.241
H -1.466 -1.765 -0.370

Rotational constants (GHz): 2.341, 0.390, 0.374

CC(=O)N[C@@H]1CCC[C@H](Cc2ccccc2)N1, C14H20N2O

37
CC(=O)N[C@@H]1CCC[C@H](Cc2ccccc2)N1
C 1.346 -0.457 0.545
H -3.718 2.834 0.436
C 0.206 -1.572 -4.264
H 2.481 0.943 1.689
O -3.431 0.073 2.193
N -1.851 1.246 1.079
C -3.119 1.040 1.520
H 1.735 -2.898 -1.544
H 1.003 -1.499 0.656
H 0.531 -3.583 -3.584
C 1.093 0.158 -2.841
C 0.413 -0.225 -3.993
H -1.183 -0.625 1.566
C 1.576 -0.795 -1.944
H -0.266 0.177 -0.514
H 2.915 -0.743 1.979
H 3.124 -1.033 -0.491
C -0.754 0.375 1.436
C 1.362 -2.145 -2.228
C -4.127 2.087 1.111
H 0.049 0.528 -4.678
H 1.253 1.208 -2.631
H 1.640 0.244 3.918
H -4.501 2.577 2.007
H 2.633 0.640 -0.761
C 2.265 -0.384 -0.672
C 2.076 -0.064 1.821
C 1.128 -0.087 3.014
H -1.612 2.112 0.629
H 0.795 -1.113 3.194
C -0.083 0.794 2.736
H 0.228 1.837 2.635
C 0.684 -2.533 -3.378
H -4.965 1.587 0.632
N 0.208 0.440 0.345
H -0.320 -1.873 -5.159
H -0.816 0.730 3.540

Rotational constants (GHz): 0.625, 0.274, 0.213

COc1ccc([C@@H](CSC)N=O)cc1, C10H13NO2S

27
COc1ccc([C@@H](CSC)N=O)cc1
C 0.990 0.992 -0.293
C -0.396 1.163 1.670
C 0.251 -0.995 0.825
H -1.376 0.551 -2.739
C -1.744 1.430 3.593
O -1.021 2.011 2.525
C 0.994 -1.110 -2.650
H -2.696 -0.587 -2.429
H -2.555 0.801 3.224
H -0.977 -0.715 2.559
H 0.214 -2.073 0.899
H -1.090 0.840 4.237
H 1.546 1.472 -1.087
C 0.327 1.769 0.638
H -2.157 2.259 4.158
H 1.003 -0.067 -2.969
C 0.953 -0.405 -0.216
N 3.037 -0.780 -1.395
H 1.580 -1.684 -3.369
C -0.432 -0.224 1.767
C -1.661 -0.348 -2.196
H 0.350 2.848 0.588
C 1.618 -1.252 -1.260
H -1.558 -0.186 -1.127
S -0.687 -1.755 -2.767
H 1.636 -2.301 -0.963
O 3.848 -1.655 -1.223

Rotational constants (GHz): 0.908, 0.372, 0.301